Effects of one substituent, calculated (gas phase, 298.15 K, machine-learned potential, ±2 kJ/mol):

**Bond dissociation enthalpy**

substituent      molecule                    product                            bond dissociation enthalpy (kJ/mol)
methylthio       CSc1nc(CO)c[nH]1            CSC1=NC(CO)=C[N]1 + [H]            356.1
mercapto         OCc1c[nH]c(S)n1             OCC1=C[N]C(S)=N1 + [H]             357.8
methoxy          COc1nc(CO)c[nH]1            COC1=NC(CO)=C[N]1 + [H]            358.4
hydroxy          OCc1c[nH]c(O)n1             OCC1=C[N]C(O)=N1 + [H]             359.2
phenyl           OCc1c[nH]c(-c2ccccc2)n1     OCC1=C[N]C(c2ccccc2)=N1 + [H]      363.1
vinyl            C=Cc1nc(CO)c[nH]1           C=CC1=NC(CO)=C[N]1 + [H]           365.4
fluoro           OCc1c[nH]c(F)n1             OCC1=C[N]C(F)=N1 + [H]             369.8
cyclopropyl      OCc1c[nH]c(C2CC2)n1         OCC1=C[N]C(C2CC2)=N1 + [H]         370.3
acetamido        CC(=O)Nc1nc(CO)c[nH]1       CC(=O)NC1=NC(CO)=C[N]1 + [H]       372.0
chloro           OCc1c[nH]c(Cl)n1            OCC1=C[N]C(Cl)=N1 + [H]            378.3
ethynyl          C#Cc1nc(CO)c[nH]1           C#CC1=NC(CO)=C[N]1 + [H]           382.1
tert-butyl       CC(C)(C)c1nc(CO)c[nH]1      CC(C)(C)C1=NC(CO)=C[N]1 + [H]      382.2
benzyl           OCc1c[nH]c(Cc2ccccc2)n1     OCC1=C[N]C(Cc2ccccc2)=N1 + [H]     386.7
aminomethyl      NCc1nc(CO)c[nH]1            NCC1=NC(CO)=C[N]1 + [H]            391.4
H                OCc1c[nH]cn1                OCC1=C[N]C=N1 + [H]                393.1
trifluoromethyl  OCc1c[nH]c(C(F)(F)F)n1      OCC1=C[N]C(C(F)(F)F)=N1 + [H]      402.9
nitro            O=[N+]([O-])c1nc(CO)c[nH]1  O=[N+]([O-])C1=NC(CO)=C[N]1 + [H]  412.3
methylsulfonyl   CS(=O)(=O)c1nc(CO)c[nH]1    CS(=O)(=O)C1=NC(CO)=C[N]1 + [H]    414.2
formyl           O=Cc1nc(CO)c[nH]1           O=CC1=NC(CO)=C[N]1 + [H]           414.3
carboxy          O=C(O)c1nc(CO)c[nH]1        O=C(O)C1=NC(CO)=C[N]1 + [H]        422.9

substituent          molecule          product                    bond dissociation enthalpy (kJ/mol)
dimethylphosphoryl   C=CP(C)(C)=O      [CH]=CP(C)(C)=O + [H]      459.8
dimethoxyphosphoryl  C=CP(=O)(OC)OC    [CH]=CP(=O)(OC)OC + [H]    462.0
phosphono            C=CP(=O)(O)O      [CH]=CP(=O)(O)O + [H]      462.9
2-oxopropyl          C=CCC(C)=O        [CH]=CCC(C)=O + [H]        463.9
4-fluorophenyl       C=Cc1ccc(F)cc1    [CH]=Cc1ccc(F)cc1 + [H]    464.0
cyclobutyl           C=CC1CCC1         [CH]=CC1CCC1 + [H]         464.9
mercapto             C=CS              [CH]=CS + [H]              465.5
2-hydroxyethyl       C=CCCO            [CH]=CCCO + [H]            465.8
benzyl               C=CCc1ccccc1      [CH]=CCc1ccccc1 + [H]      466.3
difluoromethyl       C=CC(F)F          [CH]=CC(F)F + [H]          467.8
methoxycarbonyl      C=CC(=O)OC        [CH]=CC(=O)OC + [H]        470.0
dimethylamino        C=CN(C)C          [CH]=CN(C)C + [H]          471.1
acetamido            C=CNC(C)=O        [CH]=CNC(C)=O + [H]        471.2
amino                C=CN              [CH]=CN + [H]              472.2
2-furyl              C=Cc1ccco1        [CH]=Cc1ccco1 + [H]        472.2
peroxycarboxy        C=CC(=O)OO        [CH]=CC(=O)OO + [H]        473.4
nitro                C=C[N+](=O)[O-]   [CH]=C[N+](=O)[O-] + [H]   476.5
acetoxy              C=COC(C)=O        [CH]=COC(C)=O + [H]        477.4
hydroperoxy          C=COO             [CH]=COO + [H]             478.0
nitrooxy             C=CO[N+](=O)[O-]  [CH]=CO[N+](=O)[O-] + [H]  479.7

**Deprotonation enthalpy**

substituent      molecule                product                     deprotonation enthalpy (kJ/mol)
carbamoyl        N#CC(N)C(=O)NCC(N)=O    N#CC([NH-])C(=O)NCC(N)=O    1468.1
hydroxymethyl    N#CC(N)C(=O)NCCO        N#CC([NH-])C(=O)NCCO        1482.9
chloro           N#CC(N)C(=O)NCCl        N#CC([NH-])C(=O)NCCl        1492.9
formyl           N#CC(N)C(=O)NCC=O       N#CC([NH-])C(=O)NCC=O       1497.6
acetamido        CC(=O)NCNC(=O)C(N)C#N   CC(=O)NCNC(=O)C([NH-])C#N   1501.9
methoxy          COCNC(=O)C(N)C#N        COCNC(=O)C([NH-])C#N        1504.0
acetoxy          CC(=O)OCNC(=O)C(N)C#N   CC(=O)OCNC(=O)C([NH-])C#N   1504.1
dimethylamino    CN(C)CNC(=O)C(N)C#N     CN(C)CNC(=O)C([NH-])C#N     1507.9
amino            N#CC(N)C(=O)NCN         N#CC([NH-])C(=O)NCN         1508.1
aminomethyl      N#CC(N)C(=O)NCCN        N#CC([NH-])C(=O)NCCN        1508.2
ethynyl          C#CCNC(=O)C(N)C#N       C#CCNC(=O)C([NH-])C#N       1508.3
phenyl           N#CC(N)C(=O)NCc1ccccc1  N#CC([NH-])C(=O)NCc1ccccc1  1508.5
vinyl            C=CCNC(=O)C(N)C#N       C=CCNC(=O)C([NH-])C#N       1508.7
methoxycarbonyl  COC(=O)CNC(=O)C(N)C#N   COC(=O)CNC(=O)C([NH-])C#N   1511.7
cyclobutyl       N#CC(N)C(=O)NCC1CCC1    N#CC([NH-])C(=O)NCC1CCC1    1512.2
isopropyl        CC(C)CNC(=O)C(N)C#N     CC(C)CNC(=O)C([NH-])C#N     1513.3
cyclopropyl      N#CC(N)C(=O)NCC1CC1     N#CC([NH-])C(=O)NCC1CC1     1513.3
ethyl            CCCNC(=O)C(N)C#N        CCCNC(=O)C([NH-])C#N        1515.0
methyl           CCNC(=O)C(N)C#N         CCNC(=O)C([NH-])C#N         1517.6
H                CNC(=O)C(N)C#N          CNC(=O)C([NH-])C#N          1517.9